Tautomeric equilibria, computed (isolated molecules, 298.15 K, machine-learned potential, ±0.02 eV)

tautomer A,tautomer B,ΔH (A to B) (eV),ΔG (A to B) (eV),B at equilibrium (%)
CC(=O)C1CC(C(N)=O)C(=O)O1,CC(O)=C1CC(C(N)=O)=C(O)O1,0.841,0.845,<1
CC(=O)C1CC(C(N)=O)C(=O)O1,CC(O)=C1CC(C(N)=O)C(=O)O1,0.338,0.348,<1
CC(=O)C1CC(C(N)=O)C(=O)O1,CC(=O)C1CC(=C(N)O)C(=O)O1,0.365,0.389,<1
CC(=O)C1CC(C(N)=O)C(=O)O1,C=C(O)C1CC(=C(N)O)C(=O)O1,0.855,0.894,<1
Nc1cccc(C(=O)NCBr)c1,Nc1cccc(C(O)=NCBr)c1,0.526,0.533,<1
Oc1ccc2nc(-c3ccccc3)[nH]c2c1,OC1=CC=C2N=C(c3ccccc3)N=C2C1,1.165,1.155,<1
Oc1ccc2nc(-c3ccccc3)[nH]c2c1,O=C1C=c2nc(-c3ccccc3)[nH]c2=CC1,0.929,0.887,<1
Oc1ccc2nc(-c3ccccc3)[nH]c2c1,O=C1CC=C2N=C(c3ccccc3)N=C2C1,1.067,1.045,<1
Oc1ccc2nc(-c3ccccc3)[nH]c2c1,O=C1C=Cc2[nH]c(-c3ccccc3)nc2C1,0.543,0.521,<1